Geometry, computed (isolated molecules, Å, at the energy minimum)

**CN(C)c1nc(N(N)/C=N\O)ns1, C5H10N6OS**

23
C5H10N6OS
H 2.41 -3.61 1.40
S 1.15 2.05 0.04
C -0.35 1.23 -0.26
H 2.80 -1.22 2.02
N 1.36 -1.61 0.73
C -1.38 3.22 -1.12
H -2.64 0.14 -0.57
C -2.58 1.05 -1.15
O 1.80 -4.37 1.38
H -0.74 3.79 -0.45
H 3.30 -1.48 0.50
N 0.54 -3.88 1.09
C 1.00 -0.32 0.42
N 2.66 -1.82 1.21
N 1.89 0.64 0.53
N -0.27 -0.06 -0.02
H -0.59 -2.30 0.57
N -1.47 1.85 -0.66
H -2.37 3.67 -1.09
C 0.41 -2.64 0.81
H -3.50 1.62 -1.05
H -2.44 0.78 -2.21
H -0.99 3.29 -2.14

Rotational constants (GHz): 1.577, 0.376, 0.305

**C=C(C)/C=C/OCC(=C)OC(F)(F)F, C9H11F3O2**

25
C9H11F3O2
C -3.73 -1.90 0.04
F 5.00 0.49 1.28
C -3.40 -0.58 -2.03
H -4.69 -2.22 -0.32
H -1.37 -1.04 0.79
H -4.39 -0.97 -2.28
C 0.84 0.16 0.79
O 3.09 0.26 0.15
H -3.45 0.51 -2.05
C 2.17 0.77 1.05
H -3.41 -2.26 1.00
C 2.41 1.65 2.02
H 0.92 -0.93 0.78
H -2.71 -0.89 -2.82
C -2.95 -1.08 -0.69
F 4.42 2.03 -0.09
H -1.09 0.56 -1.83
H 0.14 0.46 1.58
C -1.65 -0.66 -0.18
F 4.99 0.10 -0.83
C 4.36 0.73 0.13
H 3.38 2.07 2.21
O 0.38 0.62 -0.47
H 1.58 1.96 2.64
C -0.84 0.16 -0.86

Rotational constants (GHz): 1.869, 0.224, 0.216

**CN(C)[C@@H]1CC(=O)NC1=O, C6H10N2O2**

20
C6H10N2O2
H 1.38 1.68 2.20
H -1.37 1.34 -1.75
H -2.60 -0.81 0.04
H -1.24 -0.96 1.16
H -2.25 -0.13 -2.21
C -1.27 0.27 -1.95
C 1.60 -0.36 1.72
O 0.38 2.31 -0.15
H -1.79 0.65 0.65
H 1.17 -0.01 -1.45
H -0.61 0.14 -2.82
H 2.27 -1.47 0.04
N 1.26 0.97 1.49
H 0.70 -1.98 0.63
C 0.74 1.23 0.24
O 2.04 -0.79 2.75
N -0.74 -0.48 -0.83
C 0.64 -0.11 -0.51
C -1.63 -0.38 0.32
C 1.32 -1.11 0.43

Rotational constants (GHz): 2.345, 1.060, 0.883